## Computed dissociation curves of C/N=C/CF and O=c1cc[nH]c(=O)[nH]1, N···H (gas phase, molecules kept rigid in the shapes that they have in contact, zero with the same shapes far apart, machine-learned potential, ±0.004 eV)

distance (Å): interaction energy (eV)
- 1.51: -0.181
- 1.71: -0.427
- 1.91: -0.481
- 2.11: -0.452
- 2.31: -0.393
- 2.61: -0.297
- 2.91: -0.217
- 3.41: -0.128
- 3.91: -0.077
- 4.91: -0.031
- 5.91: -0.014
- 7.91: -0.004